## Isomers, computed (gas phase, 298.15 K)

### C8H14FNO (±0.009 eV)

isomer	relative enthalpy (eV)
C=CCC/C(=N/CCF)OC	0.174
C=CCC/C(=N\CCF)OC	0.000

### C9H15BrO (±0.009 eV)

isomer	relative enthalpy (eV)
C=C[C@H](O/C=C/Br)C(C)(C)C	0.052
C=C[C@H](O/C=C\Br)C(C)(C)C	0.000

### C8H10F3N3O2S (±0.012 eV)

isomer	relative enthalpy (eV)
FC(F)(F)O[C@H]1CCS[C@@H]1CNc1cnno1	0.006
FC(F)(F)O[C@H]1CCS[C@H]1CNc1cnno1	0.000

### C11H17BO2S (±0.011 eV)

isomer	relative enthalpy (eV)
OB(O)[C@H]1CCC[C@@H](C#CC2CCC2)S1	0.144
OB(O)[C@H]1CCC[C@H](C#CC2CCC2)S1	0.000

### C10H10ClF3O3 (±0.012 eV)

isomer	relative enthalpy (eV)
CO[C@H]1C[C@](Cl)(OC(F)(F)F)Cc2cocc21	0.003
CO[C@H]1C[C@@](Cl)(OC(F)(F)F)Cc2cocc21	0.000

### C16H16FN (±0.03 eV)

isomer	relative enthalpy (eV)
CN(C)/C=C/c1cccc(-c2ccc(F)cc2)c1	0.577
C/N=C(\Cc1ccc(F)cc1)c1ccc(C)cc1	0.307
Fc1ccc([C@H]2CC[C@H](c3ccncc3)C2)cc1	0.000

### C3H5F3O2S (±0.018 eV)

isomer	relative enthalpy (eV)
C[S@](=O)COC(F)(F)F	1.266
OCSCOC(F)(F)F	0.652
CS(=O)(=O)CC(F)(F)F	0.602
O[C@H](CS)OC(F)(F)F	0.107
OC(O)(S)CC(F)(F)F	0.069
OC(O)(CS)C(F)(F)F	0.000

### C17H17FN2OS (±0.014 eV)

isomer	relative enthalpy (eV)
C#C[C@]1(Cc2ccnc3cccc(CO)c23)CN[C@@H](F)SC1	0.087
C#C[C@]1(Cc2ccnc3cccc(CO)c23)CN[C@H](F)SC1	0.000